Reaction enthalpies from bond strengths, calculated (gas phase, 298.15 K, bond dissociation enthalpies in kJ/mol, ±2 kJ/mol):

CC(Br)CC(=O)O + hydrogen peroxide (OO) -> CC(Br)CO + O=C(O)O; broken C-C in CC(Br)CC(=O)O 377.1, O-O in hydrogen peroxide (OO) 209.5; formed C-O in CC(Br)CO 391.2, C-O in O=C(O)O 465.2; ΔH 586.6 - 856.4 = -269.8 kJ/mol

CC(C)c1cc(=O)c2ccccc2o1 + chlorine (ClCl) -> hydrogen chloride (Cl) + CC(CCl)c1cc(=O)c2ccccc2o1; broken H-C in CC(C)c1cc(=O)c2ccccc2o1 428.6, Cl-Cl in chlorine (ClCl) 242.0; formed H-Cl in hydrogen chloride (Cl) 431.1, C-Cl in CC(CCl)c1cc(=O)c2ccccc2o1 355.8; ΔH 670.6 - 786.9 = -116.3 kJ/mol

O=Cc1nc(C(=O)O)cs1 + hydrogen sulfide (S) -> O=C(O)c1csc(S)n1 + formaldehyde (C=O); broken C-C in O=Cc1nc(C(=O)O)cs1 408.6, S-H in hydrogen sulfide (S) 380.5; formed C-S in O=C(O)c1csc(S)n1 367.4, C-H in formaldehyde (C=O) 368.5; ΔH 789.1 - 735.9 = 53.2 kJ/mol